Computed vibrations (gas phase, harmonic)

**O=C(Nc1ncn[nH]1)N[C@H]1C[C@H](Cl)C[C@@H](Nc2ccccc2)C1, C15H19ClN6O**

Harmonic vibrations (cm^-1): 16, 28, 41, 46, 52, 64, 69, 100, 115, 140, 168, 190, 214, 221, 248, 282, 311, 317, 333, 357, 385, 391, 414, 440, 460, 467, 488, 534, 546, 551, 610, 620, 626, 642, 701, 708, 708, 746, 763, 776, 789, 817, 833, 840, 874, 887, 892, 903, 924, 933, 969, 976, 976, 992, 1010, 1012, 1049, 1060, 1064, 1097, 1100, 1111, 1122, 1136, 1166, 1168, 1173, 1180, 1204, 1212, 1230, 1247, 1270, 1288, 1295, 1298, 1304, 1306, 1310, 1340, 1355, 1362, 1366, 1386, 1395, 1404, 1411, 1429, 1472, 1480, 1490, 1501, 1510, 1529, 1545, 1567, 1587, 1637, 1647, 1656, 1745, 3022, 3042, 3055, 3057, 3062, 3101, 3104, 3112, 3113, 3164, 3182, 3190, 3200, 3212, 3276, 3573, 3647, 3652, 3662
Zero-point energy: 216.1 kcal/mol
Entropy at 298.15 K (vibrations below 60 cm^-1 counted as 60): 630.7 J/(mol K)
Rotational constants (GHz): 0.494, 0.089, 0.079

**O=C(O)[SiH2]CC(F)(F)F, C3H5F3O2Si**

Harmonic vibrations (cm^-1): 11, 31, 78, 82, 156, 263, 349, 355, 372, 454, 518, 538, 552, 639, 645, 697, 755, 762, 830, 859, 868, 958, 1070, 1146, 1156, 1260, 1284, 1323, 1334, 1450, 1756, 2285, 2295, 3076, 3132, 3715
Zero-point energy: 53.0 kcal/mol
Entropy at 298.15 K (vibrations below 60 cm^-1 counted as 60): 420.4 J/(mol K)
Rotational constants (GHz): 3.274, 0.603, 0.564

**C=C[C@H](N)C(=O)OCC(C)C, C8H15NO2**

Harmonic vibrations (cm^-1): 26, 45, 63, 97, 102, 171, 202, 213, 223, 256, 262, 311, 321, 340, 395, 431, 493, 581, 620, 672, 797, 852, 899, 920, 922, 935, 955, 967, 986, 994, 1025, 1040, 1055, 1154, 1168, 1196, 1212, 1220, 1268, 1284, 1313, 1326, 1338, 1380, 1408, 1409, 1419, 1432, 1448, 1495, 1498, 1512, 1515, 1521, 1667, 1694, 1794, 3031, 3032, 3038, 3040, 3051, 3101, 3104, 3110, 3119, 3126, 3157, 3179, 3254, 3502, 3583
Zero-point energy: 141.9 kcal/mol
Entropy at 298.15 K (vibrations below 60 cm^-1 counted as 60): 475.5 J/(mol K)
Rotational constants (GHz): 2.159, 0.526, 0.449